## Bond dissociation enthalpies (calculated, isolated molecules, 298.15 K, some bonds left out, from a machine-learned potential, ±2 kJ/mol)

### OCCC1CCC(F)CC1

bond: radicals formed; bond dissociation enthalpy (kJ/mol)
C-C: [CH2]O + [CH2]C1CCC(F)CC1; 361.2
C-C: [CH2]CO + FC1CC[CH]CC1; 371.7
C-O: [OH] + [CH2]CC1CCC(F)CC1; 393.9
C-H: O[CH]CC1CCC(F)CC1 + [H]; 395.4
C-H: OCC[C]1CCC(F)CC1 + [H]; 406.5
C-H: OCCC1CC[C](F)CC1 + [H]; 411.6
C-H: OCCC1[CH]CC(F)CC1 + [H]; 416.4
C-H: OC[CH]C1CCC(F)CC1 + [H]; 416.4
C-H: OCCC1C[CH]C(F)CC1 + [H]; 418.6
O-H: [O]CCC1CCC(F)CC1 + [H]; 438.5
C-F: OCCC1CC[CH]CC1 + [F]; 484.6

### NC(=O)c1ccc(C2CCC2)cc1

C-H: NC(=O)c1ccc([C]2CCC2)cc1 + [H]; 357.2
C-N: [NH2] + O=[C]c1ccc(C2CCC2)cc1; 408.7
C-H: NC(=O)c1ccc(C2C[CH]C2)cc1 + [H]; 419.2
C-H: NC(=O)c1ccc(C2[CH]CC2)cc1 + [H]; 419.6
C-C: N[C]=O + [c]1ccc(C2CCC2)cc1; 422.9
C-C: NC(=O)c1cc[c]cc1 + [CH]1CCC1; 436.5
N-H: [NH]C(=O)c1ccc(C2CCC2)cc1 + [H]; 460.9
C-H: NC(=O)c1[c]cc(C2CCC2)cc1 + [H]; 462.6
C-H: NC(=O)c1c[c]c(C2CCC2)cc1 + [H]; 469.3

### C(=Cc1cccs1)c1ccccc1

C-H: [C](=Cc1ccccc1)c1cccs1 + [H]; 428.1
C-H: [C](=Cc1cccs1)c1ccccc1 + [H]; 439.2
C-H: [c]1ccccc1C=Cc1cccs1 + [H]; 468.0
C-H: [c]1cccc(C=Cc2cccs2)c1 + [H]; 470.6
C-H: [c]1ccc(C=Cc2cccs2)cc1 + [H]; 472.9
C-H: [c]1csc(C=Cc2ccccc2)c1 + [H]; 483.1
C-H: [c]1ccsc1C=Cc1ccccc1 + [H]; 483.6
C-H: [c]1ccc(C=Cc2ccccc2)s1 + [H]; 491.6
C-C: [CH]=Cc1cccs1 + [c]1ccccc1; 493.1
C-C: [CH]=Cc1ccccc1 + [c]1cccs1; 516.0

### O=C(O)C1CCN(Br)C1

Br-N: O=C(O)C1CC[N]C1 + [Br]; 188.5
C-C: O=[C]O + BrN1C[CH]CC1; 377.4
C-H: O=C(O)[C]1CCN(Br)C1 + [H]; 379.0
C-H: O=C(O)C1[CH]CN(Br)C1 + [H]; 413.8
C-O: O=[C]C1CCN(Br)C1 + [OH]; 459.5
O-H: [O]C(=O)C1CCN(Br)C1 + [H]; 459.7

### NCC(N)C(=O)NCF

C-C: [CH2]N + N[CH]C(=O)NCF; 283.6
C-H: NC[C](N)C(=O)NCF + [H]; 344.4
C-C: N[CH]CN + O=[C]NCF; 350.6
C-N: NC[CH]C(=O)NCF + [NH2]; 352.1
C-N: [NH2] + [CH2]C(N)C(=O)NCF; 369.6
C-H: N[CH]C(N)C(=O)NCF + [H]; 385.4
C-H: NCC(N)C(=O)N[CH]F + [H]; 408.3
C-N: NCC(N)[C]=O + [NH]CF; 409.3
N-H: [NH]CC(N)C(=O)NCF + [H]; 419.1
N-H: [NH]C(CN)C(=O)NCF + [H]; 421.6
C-N: [NH]C(=O)C(N)CN + [CH2]F; 435.4
C-F: [CH2]NC(=O)C(N)CN + [F]; 450.8
N-H: NCC(N)C(=O)[N]CF + [H]; 471.5

### CC(C)CC=CC(=O)CC(F)(F)F

C-C: C[CH]C + [CH2]C=CC(=O)CC(F)(F)F; 296.5
C-C: CC(C)CC=C[C]=O + [CH2]C(F)(F)F; 346.9
C-H: CC(C)[CH]C=CC(=O)CC(F)(F)F + [H]; 349.1
C-C: [CH3] + C[CH]CC=CC(=O)CC(F)(F)F; 373.5
C-C: [CH2]C(=O)C=CCC(C)C + F[C](F)F; 386.9
C-H: C[C](C)CC=CC(=O)CC(F)(F)F + [H]; 407.3
C-C: [CH]=CCC(C)C + O=[C]CC(F)(F)F; 409.9
C-H: CC(C)CC=CC(=O)[CH]C(F)(F)F + [H]; 416.0
C-H: [CH2]C(C)CC=CC(=O)CC(F)(F)F + [H]; 428.3
C-C: [CH2]C(C)C + [CH]=CC(=O)CC(F)(F)F; 429.5
C-H: CC(C)C[C]=CC(=O)CC(F)(F)F + [H]; 447.7
C-H: CC(C)CC=[C]C(=O)CC(F)(F)F + [H]; 458.4
C-F: CC(C)CC=CC(=O)C[C](F)F + [F]; 528.4

### CP(C)CC(CO)C1CC1

C-P: C[P]C + [CH2]C(CO)C1CC1; 305.3
C-P: [CH3] + C[P]CC(CO)C1CC1; 312.1
C-C: [CH2]P(C)C + OC[CH]C1CC1; 343.2
C-C: CP(C)C[CH]C1CC1 + [CH2]O; 344.5
C-H: CP(C)[CH]C(CO)C1CC1 + [H]; 393.4
C-H: CP(C)C[C](CO)C1CC1 + [H]; 396.7
C-O: [CH2]C(CP(C)C)C1CC1 + [OH]; 397.6
C-H: CP(C)CC([CH]O)C1CC1 + [H]; 398.0
C-C: CP(C)C[CH]CO + [CH]1CC1; 400.7
C-H: [CH2]P(C)CC(CO)C1CC1 + [H]; 411.2
O-H: CP(C)CC(C[O])C1CC1 + [H]; 440.8
C-H: CP(C)CC(CO)[C]1CC1 + [H]; 445.9
C-H: CP(C)CC(CO)C1[CH]C1 + [H]; 453.1